**Computed enthalpies of homolysis (gas phase, 298.15 K, some bonds left out, ±0.5 kcal/mol)**

**[SiH3]C=CC=Nc1ccccc1**

bond	radicals formed	enthalpy of homolysis (kcal/mol)
C-H	[SiH3]C=CC=Nc1cc[c]cc1 + [H]	113.2
C-H	[SiH3]C=CC=Nc1c[c]ccc1 + [H]	112.7
C-H	[SiH3]C=CC=Nc1[c]cccc1 + [H]	112.6
C-H	[SiH3][C]=CC=Nc1ccccc1 + [H]	104.2
C-C	[CH]=C[SiH3] + [CH]=Nc1ccccc1	102.8
C-H	[SiH3]C=[C]C=Nc1ccccc1 + [H]	101.5
C-Si	[SiH3] + [CH]=CC=Nc1ccccc1	98.0
C-H	[SiH3]C=C[C]=Nc1ccccc1 + [H]	95.5
C-N	[N]=CC=C[SiH3] + [c]1ccccc1	92.7
Si-H	[SiH2]C=CC=Nc1ccccc1 + [H]	89.4

**N#CCNC(=O)NC[N+](=O)[O-]**

bond	radicals formed	enthalpy of homolysis (kcal/mol)
C-C	[C]#N + [CH2]NC(=O)NC[N+](=O)[O-]	110.6
N-H	N#CCNC(=O)[N]C[N+](=O)[O-] + [H]	108.2
N-H	N#CC[N]C(=O)NC[N+](=O)[O-] + [H]	104.9
C-N	N#CC[NH] + O=[C]NC[N+](=O)[O-]	97.5
C-N	N#CCN[C]=O + [NH]C[N+](=O)[O-]	95.7
C-N	N#CCNC([NH])=O + [CH2][N+](=O)[O-]	93.6
C-H	N#CCNC(=O)N[CH][N+](=O)[O-] + [H]	88.8
C-H	N#C[CH]NC(=O)NC[N+](=O)[O-] + [H]	85.6
C-N	[CH2]C#N + [NH]C(=O)NC[N+](=O)[O-]	82.1
C-N	[CH2]NC(=O)NCC#N + O=[N+][O-]	56.4

**O=[N+]([O-])C=C=CC[N+](=O)[O-]**

bond	radicals formed	enthalpy of homolysis (kcal/mol)
C-H	O=[N+]([O-])[C]=C=CC[N+](=O)[O-] + [H]	103.7
C-H	O=[N+]([O-])C=C=[C]C[N+](=O)[O-] + [H]	90.1
C-H	O=[N+]([O-])[CH]C=C=C[N+](=O)[O-] + [H]	86.3
C-C	[CH]=C=C[N+](=O)[O-] + [CH2][N+](=O)[O-]	77.0
C-N	O=[N+][O-] + [CH]=C=CC[N+](=O)[O-]	45.8
C-N	[CH2]C=C=C[N+](=O)[O-] + O=[N+][O-]	44.9

**C=Cc1cccc(CO)n1**

bond	radicals formed	enthalpy of homolysis (kcal/mol)
C-H	C=Cc1[c]ccc(CO)n1 + [H]	113.7
C-H	C=Cc1cc[c]c(CO)n1 + [H]	113.7
C-C	[CH]=C + OCc1ccc[c]n1	113.6
C-H	C=Cc1c[c]cc(CO)n1 + [H]	112.3
C-H	[CH]=Cc1cccc(CO)n1 + [H]	111.5
O-H	C=Cc1cccc(C[O])n1 + [H]	106.4
C-H	C=[C]c1cccc(CO)n1 + [H]	105.6
C-C	C=Cc1ccc[c]n1 + [CH2]O	97.3
C-O	[CH2]c1cccc(C=C)n1 + [OH]	84.9
C-H	C=Cc1cccc([CH]O)n1 + [H]	79.9

**O=C(Cc1ccc([N+](=O)[O-])cc1)OP(=O)(O)O**

bond	radicals formed	enthalpy of homolysis (kcal/mol)
O-P	O=C(Cc1ccc([N+](=O)[O-])cc1)O[P](=O)O + [OH]	123.7
O-H	[O]P(=O)(O)OC(=O)Cc1ccc([N+](=O)[O-])cc1 + [H]	116.8
C-H	O=C(Cc1c[c]c([N+](=O)[O-])cc1)OP(=O)(O)O + [H]	115.8
C-H	O=C(Cc1[c]cc([N+](=O)[O-])cc1)OP(=O)(O)O + [H]	114.2
O-P	[O]C(=O)Cc1ccc([N+](=O)[O-])cc1 + O=[P](O)O	110.5
C-O	O=[C]Cc1ccc([N+](=O)[O-])cc1 + [O]P(=O)(O)O	101.0
C-C	[CH2]C(=O)OP(=O)(O)O + O=[N+]([O-])c1cc[c]cc1	98.1
C-H	O=C([CH]c1ccc([N+](=O)[O-])cc1)OP(=O)(O)O + [H]	84.5
C-C	O=[C]OP(=O)(O)O + [CH2]c1ccc([N+](=O)[O-])cc1	81.6
C-N	O=C(Cc1cc[c]cc1)OP(=O)(O)O + O=[N+][O-]	72.9

**CC(=[N+]=[N-])C(F)(F)F**

bond	radicals formed	enthalpy of homolysis (kcal/mol)
C-F	CC(=[N+]=[N-])[C](F)F + [F]	118.7
C-C	[CH3] + [N-]=[N+]=[C]C(F)(F)F	92.6
C-H	[CH2]C(=[N+]=[N-])C(F)(F)F + [H]	87.3